# Proton affinities of O=Cc1nnc(O)s1 (computed, isolated molecules, 298.15 K, from a machine-learned potential, ±1.9 kJ/mol)

ion formed: atom; proton affinity (kJ/mol)
- O=Cc1n[nH+]c(O)s1: N; 851.1
- O=Cc1[nH+]nc(O)s1: N; 848.3
- Oc1nnc(C=[OH+])s1: O; 792.5
- O=Cc1nnc([OH2+])s1: O; 631.0